Effects of one substituent, computed (isolated molecules)

**Length of the C:C bond**

{"substituent": "acetamido", "molecule": "CC(=O)Nc1nc(C(F)(F)F)co1", "length_of_the_c_c_bond_angstrom": 1.344}
{"substituent": "dimethylamino", "molecule": "CN(C)c1nc(C(F)(F)F)co1", "length_of_the_c_c_bond_angstrom": 1.344}
{"substituent": "amino", "molecule": "Nc1nc(C(F)(F)F)co1", "length_of_the_c_c_bond_angstrom": 1.344}
{"substituent": "methoxy", "molecule": "COc1nc(C(F)(F)F)co1", "length_of_the_c_c_bond_angstrom": 1.345}
{"substituent": "hydroxy", "molecule": "Oc1nc(C(F)(F)F)co1", "length_of_the_c_c_bond_angstrom": 1.345}
{"substituent": "methylthio", "molecule": "CSc1nc(C(F)(F)F)co1", "length_of_the_c_c_bond_angstrom": 1.346}
{"substituent": "fluoro", "molecule": "Fc1nc(C(F)(F)F)co1", "length_of_the_c_c_bond_angstrom": 1.346}
{"substituent": "mercapto", "molecule": "FC(F)(F)c1coc(S)n1", "length_of_the_c_c_bond_angstrom": 1.346}
{"substituent": "aminomethyl", "molecule": "NCc1nc(C(F)(F)F)co1", "length_of_the_c_c_bond_angstrom": 1.347}
{"substituent": "hydroxymethyl", "molecule": "OCc1nc(C(F)(F)F)co1", "length_of_the_c_c_bond_angstrom": 1.347}
{"substituent": "tert-butyl", "molecule": "CC(C)(C)c1nc(C(F)(F)F)co1", "length_of_the_c_c_bond_angstrom": 1.347}
{"substituent": "ethyl", "molecule": "CCc1nc(C(F)(F)F)co1", "length_of_the_c_c_bond_angstrom": 1.347}
{"substituent": "methyl", "molecule": "Cc1nc(C(F)(F)F)co1", "length_of_the_c_c_bond_angstrom": 1.347}
{"substituent": "isopropyl", "molecule": "CC(C)c1nc(C(F)(F)F)co1", "length_of_the_c_c_bond_angstrom": 1.347}
{"substituent": "cyclopropyl", "molecule": "FC(F)(F)c1coc(C2CC2)n1", "length_of_the_c_c_bond_angstrom": 1.347}
{"substituent": "chloro", "molecule": "FC(F)(F)c1coc(Cl)n1", "length_of_the_c_c_bond_angstrom": 1.347}
{"substituent": "bromo", "molecule": "FC(F)(F)c1coc(Br)n1", "length_of_the_c_c_bond_angstrom": 1.348}
{"substituent": "benzyl", "molecule": "FC(F)(F)c1coc(Cc2ccccc2)n1", "length_of_the_c_c_bond_angstrom": 1.348}
{"substituent": "acetoxy", "molecule": "CC(=O)Oc1nc(C(F)(F)F)co1", "length_of_the_c_c_bond_angstrom": 1.348}
{"substituent": "phenyl", "molecule": "FC(F)(F)c1coc(-c2ccccc2)n1", "length_of_the_c_c_bond_angstrom": 1.349}
{"substituent": "H", "molecule": "FC(F)(F)c1cocn1", "length_of_the_c_c_bond_angstrom": 1.349}
{"substituent": "vinyl", "molecule": "C=Cc1nc(C(F)(F)F)co1", "length_of_the_c_c_bond_angstrom": 1.349}
{"substituent": "methylsulfonyl", "molecule": "CS(=O)(=O)c1nc(C(F)(F)F)co1", "length_of_the_c_c_bond_angstrom": 1.350}
{"substituent": "trifluoromethyl", "molecule": "FC(F)(F)c1coc(C(F)(F)F)n1", "length_of_the_c_c_bond_angstrom": 1.350}
{"substituent": "ethynyl", "molecule": "C#Cc1nc(C(F)(F)F)co1", "length_of_the_c_c_bond_angstrom": 1.350}
{"substituent": "cyano", "molecule": "N#Cc1nc(C(F)(F)F)co1", "length_of_the_c_c_bond_angstrom": 1.352}
{"substituent": "carbamoyl", "molecule": "NC(=O)c1nc(C(F)(F)F)co1", "length_of_the_c_c_bond_angstrom": 1.352}
{"substituent": "carboxy", "molecule": "O=C(O)c1nc(C(F)(F)F)co1", "length_of_the_c_c_bond_angstrom": 1.352}
{"substituent": "methoxycarbonyl", "molecule": "COC(=O)c1nc(C(F)(F)F)co1", "length_of_the_c_c_bond_angstrom": 1.353}
{"substituent": "nitro", "molecule": "O=[N+]([O-])c1nc(C(F)(F)F)co1", "length_of_the_c_c_bond_angstrom": 1.353}
{"substituent": "acetyl", "molecule": "CC(=O)c1nc(C(F)(F)F)co1", "length_of_the_c_c_bond_angstrom": 1.353}
{"substituent": "formyl", "molecule": "O=Cc1nc(C(F)(F)F)co1", "length_of_the_c_c_bond_angstrom": 1.354}

**Length of the C=O bond**

{"substituent": "bromo", "molecule": "CC(C)(C)COC(=O)NCBr", "length_of_the_c_o_bond_angstrom": 1.204}
{"substituent": "fluoro", "molecule": "CC(C)(C)COC(=O)NCF", "length_of_the_c_o_bond_angstrom": 1.204}
{"substituent": "chloro", "molecule": "CC(C)(C)COC(=O)NCCl", "length_of_the_c_o_bond_angstrom": 1.205}
{"substituent": "nitro", "molecule": "CC(C)(C)COC(=O)NC[N+](=O)[O-]", "length_of_the_c_o_bond_angstrom": 1.205}
{"substituent": "cyano", "molecule": "CC(C)(C)COC(=O)NCC#N", "length_of_the_c_o_bond_angstrom": 1.207}
{"substituent": "acetoxy", "molecule": "CC(=O)OCNC(=O)OCC(C)(C)C", "length_of_the_c_o_bond_angstrom": 1.207}
{"substituent": "trifluoromethyl", "molecule": "CC(C)(C)COC(=O)NCC(F)(F)F", "length_of_the_c_o_bond_angstrom": 1.207}
{"substituent": "ethynyl", "molecule": "C#CCNC(=O)OCC(C)(C)C", "length_of_the_c_o_bond_angstrom": 1.208}
{"substituent": "carboxy", "molecule": "CC(C)(C)COC(=O)NCC(=O)O", "length_of_the_c_o_bond_angstrom": 1.208}
{"substituent": "methoxycarbonyl", "molecule": "COC(=O)CNC(=O)OCC(C)(C)C", "length_of_the_c_o_bond_angstrom": 1.208}
{"substituent": "vinyl", "molecule": "C=CCNC(=O)OCC(C)(C)C", "length_of_the_c_o_bond_angstrom": 1.209}
{"substituent": "methoxy", "molecule": "COCNC(=O)OCC(C)(C)C", "length_of_the_c_o_bond_angstrom": 1.209}
{"substituent": "dimethylamino", "molecule": "CN(C)CNC(=O)OCC(C)(C)C", "length_of_the_c_o_bond_angstrom": 1.209}
{"substituent": "mercapto", "molecule": "CC(C)(C)COC(=O)NCS", "length_of_the_c_o_bond_angstrom": 1.209}
{"substituent": "H", "molecule": "CNC(=O)OCC(C)(C)C", "length_of_the_c_o_bond_angstrom": 1.209}
{"substituent": "methylthio", "molecule": "CSCNC(=O)OCC(C)(C)C", "length_of_the_c_o_bond_angstrom": 1.210}
{"substituent": "methylsulfonyl", "molecule": "CC(C)(C)COC(=O)NCS(C)(=O)=O", "length_of_the_c_o_bond_angstrom": 1.210}
{"substituent": "ethyl", "molecule": "CCCNC(=O)OCC(C)(C)C", "length_of_the_c_o_bond_angstrom": 1.210}
{"substituent": "tert-butyl", "molecule": "CC(C)(C)CNC(=O)OCC(C)(C)C", "length_of_the_c_o_bond_angstrom": 1.210}
{"substituent": "methyl", "molecule": "CCNC(=O)OCC(C)(C)C", "length_of_the_c_o_bond_angstrom": 1.210}
{"substituent": "cyclopropyl", "molecule": "CC(C)(C)COC(=O)NCC1CC1", "length_of_the_c_o_bond_angstrom": 1.211}
{"substituent": "phenyl", "molecule": "CC(C)(C)COC(=O)NCc1ccccc1", "length_of_the_c_o_bond_angstrom": 1.211}
{"substituent": "isopropyl", "molecule": "CC(C)CNC(=O)OCC(C)(C)C", "length_of_the_c_o_bond_angstrom": 1.211}
{"substituent": "benzyl", "molecule": "CC(C)(C)COC(=O)NCCc1ccccc1", "length_of_the_c_o_bond_angstrom": 1.211}
{"substituent": "formyl", "molecule": "CC(C)(C)COC(=O)NCC=O", "length_of_the_c_o_bond_angstrom": 1.211}
{"substituent": "aminomethyl", "molecule": "CC(C)(C)COC(=O)NCCN", "length_of_the_c_o_bond_angstrom": 1.211}
{"substituent": "amino", "molecule": "CC(C)(C)COC(=O)NCN", "length_of_the_c_o_bond_angstrom": 1.211}
{"substituent": "acetamido", "molecule": "CC(=O)NCNC(=O)OCC(C)(C)C", "length_of_the_c_o_bond_angstrom": 1.212}
{"substituent": "acetyl", "molecule": "CC(=O)CNC(=O)OCC(C)(C)C", "length_of_the_c_o_bond_angstrom": 1.212}
{"substituent": "hydroxy", "molecule": "CC(C)(C)COC(=O)NCO", "length_of_the_c_o_bond_angstrom": 1.213}
{"substituent": "carbamoyl", "molecule": "CC(C)(C)COC(=O)NCC(N)=O", "length_of_the_c_o_bond_angstrom": 1.217}
{"substituent": "hydroxymethyl", "molecule": "CC(C)(C)COC(=O)NCCO", "length_of_the_c_o_bond_angstrom": 1.217}

{"substituent": "cyano", "molecule": "N#CCNC(=O)COO", "length_of_the_c_o_bond_angstrom": 1.216}
{"substituent": "dimethylamino", "molecule": "CN(C)CNC(=O)COO", "length_of_the_c_o_bond_angstrom": 1.216}
{"substituent": "aminomethyl", "molecule": "NCCNC(=O)COO", "length_of_the_c_o_bond_angstrom": 1.218}
{"substituent": "vinyl", "molecule": "C=CCNC(=O)COO", "length_of_the_c_o_bond_angstrom": 1.219}
{"substituent": "H", "molecule": "CNC(=O)COO", "length_of_the_c_o_bond_angstrom": 1.219}
{"substituent": "benzyl", "molecule": "O=C(COO)NCCc1ccccc1", "length_of_the_c_o_bond_angstrom": 1.223}
{"substituent": "methoxycarbonyl", "molecule": "COC(=O)CNC(=O)COO", "length_of_the_c_o_bond_angstrom": 1.223}
{"substituent": "hydroxymethyl", "molecule": "O=C(COO)NCCO", "length_of_the_c_o_bond_angstrom": 1.226}